**Conformers, calculated (isolated molecules, atoms numbered as in the SMILES, hydrogens last, machine-learned potential, ±0.1 kcal/mol)**

CO[C@@]1(CCO)CC[C@@H](O)C[C@H]1[C@@H](C)c1cnncc1C(F)(F)F

conformer: shape | ΔE (kcal/mol)
- 1: C1-O2-C3-C4 -59°; O2-C3-C4-C5 -168°; C3-C4-C5-O6 -173°; C4-C5-O6-H32 -174°; C8-C9-O10-H38 58°; O2 on C3 axial; C4 on C3 equatorial; O10 on C9 equatorial; C13 on C12 equatorial | 0.00
- 2: C1-O2-C3-C4 -62°; O2-C3-C4-C5 -179°; C3-C4-C5-O6 178°; C4-C5-O6-H32 -60°; C8-C9-O10-H38 65°; O2 on C3 axial; C4 on C3 equatorial; O10 on C9 equatorial; C13 on C12 equatorial | 0.86
- 3: C1-O2-C3-C4 -57°; O2-C3-C4-C5 92°; C3-C4-C5-O6 78°; C4-C5-O6-H32 71°; C8-C9-O10-H38 -54°; O2 on C3 axial; C4 on C3 equatorial; O10 on C9 equatorial; C13 on C12 equatorial | 1.65
- 4: C1-O2-C3-C4 -69°; O2-C3-C4-C5 111°; C3-C4-C5-O6 -69°; C4-C5-O6-H32 -176°; C8-C9-O10-H38 178°; O2 on C3 axial; C4 on C3 equatorial; O10 on C9 equatorial; C13 on C12 equatorial | 3.96
- 5: C1-O2-C3-C4 -74°; O2-C3-C4-C5 -49°; C3-C4-C5-O6 70°; C4-C5-O6-H32 -58°; C8-C9-O10-H38 -171°; hydrogen bond O6-H···O2 2.07 Å | 4.34

CO[C@@]1(CCO)CO[C@@H](C=O)C1

- 1: C1-O2-C3-C4 -75°; O2-C3-C4-C5 -57°; C3-C4-C5-O6 67°; C4-C5-O6-H20 -53°; O8-C9-C10-O11 178°; hydrogen bond O6-H···O2 2.04 Å | 0.00
- 2: C1-O2-C3-C4 -178°; O2-C3-C4-C5 -57°; C3-C4-C5-O6 74°; C4-C5-O6-H20 -47°; O8-C9-C10-O11 149°; hydrogen bond O6-H···O2 1.97 Å | 1.33
- 3: C1-O2-C3-C4 -63°; O2-C3-C4-C5 -52°; C3-C4-C5-O6 -179°; C4-C5-O6-H20 -178°; O8-C9-C10-O11 179° | 1.66
- 4: C1-O2-C3-C4 62°; O2-C3-C4-C5 177°; C3-C4-C5-O6 -70°; C4-C5-O6-H20 75°; O8-C9-C10-O11 153°; hydrogen bond O6-H···O8 1.93 Å | 1.69
- 5: C1-O2-C3-C4 -179°; O2-C3-C4-C5 56°; C3-C4-C5-O6 66°; C4-C5-O6-H20 -175°; O8-C9-C10-O11 150° | 2.22

CO[C@@]1(CCO)CO[C@H](C=O)C1

- 1: C1-O2-C3-C4 -176°; O2-C3-C4-C5 -57°; C3-C4-C5-O6 74°; C4-C5-O6-H20 -46°; O8-C9-C10-O11 -145°; hydrogen bond O6-H···O2 1.96 Å | 0.00
- 2: C1-O2-C3-C4 -175°; O2-C3-C4-C5 59°; C3-C4-C5-O6 -74°; C4-C5-O6-H20 44°; O8-C9-C10-O11 -141°; hydrogen bond O6-H···O2 1.97 Å | 0.14
- 3: C1-O2-C3-C4 60°; O2-C3-C4-C5 177°; C3-C4-C5-O6 -70°; C4-C5-O6-H20 73°; O8-C9-C10-O11 -154°; hydrogen bond O6-H···O8 1.94 Å | 1.01
- 4: C1-O2-C3-C4 -174°; O2-C3-C4-C5 60°; C3-C4-C5-O6 -73°; C4-C5-O6-H20 44°; O8-C9-C10-O11 -10°; hydrogen bond O6-H···O2 1.97 Å | 1.25

CO[C@@]1(CF)CCO[C@@H]1C(C)(C)C

- 1: C1-O2-C3-C4 -64°; O2-C3-C4-F5 79°; O8-C9-C10-C11 -177° | 0.00
- 2: C1-O2-C3-C4 -50°; O2-C3-C4-F5 -46°; O8-C9-C10-C11 -180° | 0.16
- 3: C1-O2-C3-C4 50°; O2-C3-C4-F5 56°; O8-C9-C10-C11 57° | 1.60
- 4: C1-O2-C3-C4 -56°; O2-C3-C4-F5 78°; O8-C9-C10-C11 173° | 2.02
- 5: C1-O2-C3-C4 -176°; O2-C3-C4-F5 169°; O8-C9-C10-C11 -60° | 2.65